A distorted molecule, calculated positions (Å) and forces (meV/Å, ±9). Atoms in the order of the SMILES, hydrogens last

# C=C(C)c1ccnc(O)c1

Energy above the relaxed shape: 429 meV

19
positions, forces
C 0.197 -0.369 -2.583 -378 1204 2600
C 0.309 -0.745 -1.251 174 -14 -2878
C 0.918 -2.080 -0.954 -816 -5 1075
C -0.105 0.107 -0.137 -1515 1119 -1804
C -1.091 1.142 -0.319 1868 -2117 -746
C -1.379 1.872 0.760 -3126 3166 -137
N -0.883 1.758 1.966 1487 -1023 2059
C 0.009 0.782 2.158 -1087 724 -1796
O 0.531 0.618 3.358 -20 728 1696
C 0.404 -0.064 1.095 557 99 2259
H -0.164 0.659 -2.810 272 -1027 -41
H 0.521 -1.000 -3.384 76 -237 -194
H 1.862 -1.965 -0.439 299 -56 64
H 0.248 -2.642 -0.274 374 122 -313
H 1.058 -2.646 -1.851 147 -289 -464
H -1.536 1.285 -1.275 -361 177 -315
H -2.177 2.689 0.699 1180 -1149 -149
H 0.150 1.319 3.954 445 -967 -983
H 1.119 -0.820 1.316 422 -452 65